Acidities of CC(=O)CCC(C)C1CC1 (computed, isolated molecules, 298.15 K, ±0.02 eV):

ion formed: atom | deprotonation enthalpy (eV)
- CC(=O)[CH-]CC(C)C1CC1: C | 15.804
- [CH2-]C(=O)CCC(C)C1CC1: C | 15.856